## Binding of pairs of molecules, computed (isolated molecules, best geometry found, against the relaxed molecules far apart, ±0.4 kJ/mol)

{"pair": "uracil, O=c1cc[nH]c(=O)[nH]1 with indole, c1ccc2[nH]ccc2c1", "energy_gained_on_contact_kj_per_mol": 41}
{"pair": "bromomethane, CBr with nitromethane, C[N+](=O)[O-]", "energy_gained_on_contact_kj_per_mol": 19}
{"pair": "N#CCC#[N+][O-] with hydrogen bromide, Br", "energy_gained_on_contact_kj_per_mol": 19}
{"pair": "tetramethylammonium, C[N+](C)(C)C with bromine, BrBr", "energy_gained_on_contact_kj_per_mol": 21}

12
CBr and C[N+](=O)[O-], energy gained on contact 19 kJ/mol
C 1.33 -0.60 -1.78
Br 0.02 0.78 -2.17
H 0.79 -1.52 -1.61
H 1.87 -0.29 -0.90
H 1.98 -0.67 -2.65
C -1.38 0.72 1.40
N -0.20 -0.17 1.21
O 0.90 0.31 1.41
O -0.42 -1.31 0.84
H -1.56 1.18 0.43
H -1.12 1.46 2.14
H -2.22 0.10 1.69

10
N#CCC#[N+][O-] and Br, energy gained on contact 19 kJ/mol
N 0.02 -3.27 1.05
C 0.34 -2.18 0.88
C 0.76 -0.79 0.68
C 0.19 -0.20 -0.53
N -0.30 0.43 -1.37
O -0.82 1.08 -2.25
H 1.85 -0.76 0.63
H 0.45 -0.19 1.54
Br -1.22 3.23 0.34
H -1.26 2.66 -0.97